## Conformers (calculated, gas phase, atoms numbered as in the SMILES, hydrogens last, machine-learned potential, ±0.1 kcal/mol)

### C1C[C@@H]2C[C@@H]3CNCC[C@@H]3[C@H]2C1

conformer: shape | ΔE (kcal/mol)
1: C4 on C5 equatorial; C11 on C10 axial | 0.00
2: differs in other angles | 1.73

### C1C[C@@H]2C[C@@H]3CNCC[C@H]3[C@@H]2C1

1: C4 on C5 equatorial; C11 on C10 equatorial | 0.00
2: C4 on C5 equatorial; C11 on C10 equatorial | 1.71
3: differs in other angles | 6.17
4: differs in other angles | 7.55

### C1C[C@@H]2C[C@@H]3CNCC[C@H]3[C@H]2C1

1: C4 on C5 equatorial; C11 on C10 equatorial | 0.00
2: C4 on C5 equatorial; C11 on C10 equatorial | 0.30
3: differs in other angles | 3.83
4: differs in other angles | 3.85